## Bond strengths (calculated, gas phase, 298.15 K, ±2 kJ/mol)

### CC(CC(C)(C)C)S(C)(=O)=O

bond: radicals formed; bond dissociation enthalpy (kJ/mol)
C-C: [CH3] + CC(C)(C)C[CH]S(C)(=O)=O; 366
C-C: C[CH]S(C)(=O)=O + [CH2]C(C)(C)C; 370
C-C: [CH2]C(C)S(C)(=O)=O + C[C](C)C; 352
C-C: C[C](C)CC(C)S(C)(=O)=O + [CH3]; 359
C-S: C[CH]CC(C)(C)C + C[S](=O)=O; 293
C-S: CC(CC(C)(C)C)[S](=O)=O + [CH3]; 295
C-H: [CH2]C(CC(C)(C)C)S(C)(=O)=O + [H]; 419
C-H: C[C](CC(C)(C)C)S(C)(=O)=O + [H]; 398
C-H: CC([CH]C(C)(C)C)S(C)(=O)=O + [H]; 408
C-H: [CH2]C(C)(C)CC(C)S(C)(=O)=O + [H]; 425
C-H: [CH2]S(=O)(=O)C(C)CC(C)(C)C + [H]; 437

### CC(CC(F)(F)F)C(C)(C)C

C-C: [CH3] + CC(C)(C)[CH]CC(F)(F)F; 363
C-C: C[CH]C(C)(C)C + [CH2]C(F)(F)F; 373
C-C: [CH2]C(C)C(C)(C)C + F[C](F)F; 419
C-F: CC(C[C](F)F)C(C)(C)C + [F]; 530
C-C: C[CH]CC(F)(F)F + C[C](C)C; 343
C-C: C[C](C)C(C)CC(F)(F)F + [CH3]; 356
C-H: [CH2]C(CC(F)(F)F)C(C)(C)C + [H]; 423
C-H: C[C](CC(F)(F)F)C(C)(C)C + [H]; 403
C-H: CC([CH]C(F)(F)F)C(C)(C)C + [H]; 418
C-H: [CH2]C(C)(C)C(C)CC(F)(F)F + [H]; 424